Geometry and vibrations, calculated (gas phase, Å, at the energy minimum):

**CC(C)(CF)/C(=C(/Cl)c1c(B(O)O)c[nH]c1C(N)=O)c1nnn[nH]1, C12H15BClFN6O3**

Vibrational wavenumbers, cm⁻¹: 19, 38, 42, 53, 66, 68, 79, 84, 88, 103, 118, 124, 154, 189, 215, 224, 240, 247, 250, 273, 282, 297, 302, 315, 340, 365, 382, 396, 424, 449, 472, 477, 516, 534, 536, 544, 570, 604, 613, 645, 656, 678, 681, 717, 730, 733, 747, 783, 807, 815, 824, 895, 941, 962, 968, 994, 1001, 1007, 1018, 1050, 1055, 1067, 1068, 1083, 1093, 1109, 1133, 1187, 1194, 1209, 1227, 1262, 1292, 1298, 1319, 1340, 1374, 1394, 1404, 1407, 1417, 1425, 1434, 1451, 1489, 1492, 1501, 1513, 1517, 1525, 1540, 1576, 1592, 1634, 1696, 1735, 3031, 3043, 3065, 3110, 3119, 3128, 3135, 3139, 3247, 3590, 3633, 3648, 3725, 3845, 3902
Zero-point energy: 767 kJ/mol
Entropy at 298.15 K (vibrations below 60 cm^-1 counted as 60): 683.0 J/(mol K)
Rotational constants (GHz): 0.297, 0.202, 0.171

39
C12H15BClFN6O3
H -3.2624 0.3827 -2.8187
H -4.1137 -0.6278 1.5431
H -0.9819 2.1461 -1.0719
C 0.8723 1.4077 -0.1972
C 1.7669 -0.2288 -1.9044
N 2.8052 -1.0686 -1.7950
H -0.3017 -1.7761 4.2965
C -2.4868 -0.6099 0.2541
C -1.0203 -1.4730 1.7682
C -2.2725 -1.3419 2.3476
H 0.4206 2.5260 1.5600
Cl -0.0807 -2.4175 -1.5493
H 2.0408 -2.7256 2.2002
N 3.5209 -1.0305 -2.9300
H 2.3963 2.8249 0.3533
C -3.2990 -0.0686 -0.8522
C 2.3399 1.8506 -0.1321
H -1.7718 -0.2658 -2.2313
O 1.3143 -2.4176 1.6530
N -2.6858 0.1058 -2.0449
H -2.6127 -1.5989 3.3367
N 2.9320 -0.1771 -3.6936
H 0.4433 2.3518 -2.0969
C 0.0806 2.3900 -1.0709
C -1.1686 -0.9910 0.4311
O -4.4719 0.2162 -0.6550
B 0.2722 -2.0130 2.4369
H -0.7393 1.2133 1.2670
C 0.7805 0.0171 -0.8374
F 1.0197 0.6871 2.0859
N -3.1322 -0.8269 1.4371
N 1.8321 0.3484 -3.0848
C -0.1083 -0.9557 -0.5794
C 0.3074 1.4995 1.2101
H 2.9384 1.1498 0.4481
H 2.7697 1.9477 -1.1270
H 3.0313 -1.7057 -1.0498
H 0.2081 3.4068 -0.6966
O 0.4169 -2.1514 3.7895

**CC(C)(CF)/C(=C(\N)n1cnnn1)n1cnnn1, C8H12FN9**

Vibrational wavenumbers, cm⁻¹: 34, 49, 55, 67, 109, 115, 135, 162, 195, 208, 215, 267, 291, 303, 310, 331, 366, 378, 385, 433, 507, 524, 543, 581, 671, 672, 693, 718, 727, 735, 771, 864, 876, 899, 932, 967, 970, 974, 980, 1011, 1020, 1031, 1054, 1059, 1102, 1111, 1162, 1174, 1203, 1204, 1217, 1240, 1252, 1275, 1299, 1317, 1329, 1359, 1407, 1412, 1438, 1444, 1474, 1493, 1497, 1506, 1510, 1512, 1516, 1525, 1669, 1716, 3044, 3049, 3056, 3114, 3120, 3123, 3145, 3161, 3286, 3289, 3563, 3666
Zero-point energy: 605 kJ/mol
Entropy at 298.15 K (vibrations below 60 cm^-1 counted as 60): 538.3 J/(mol K)
Rotational constants (GHz): 0.577, 0.402, 0.280

30
C8H12FN9
C -0.7329 -0.2461 1.0994
C 1.9584 1.4743 0.5084
H -2.6124 0.1324 0.5042
H 1.3187 0.8529 -2.3312
N 1.0947 -0.9634 4.0689
N 1.3811 0.3018 0.1951
C 0.0063 -0.0082 -0.0097
H 1.6507 -1.5898 2.1062
H -0.7787 -2.1361 -1.6030
H 1.4088 2.3745 0.7161
H -1.7037 -1.1988 -2.7805
C -1.2609 1.2782 -1.7607
H -2.2446 -1.2996 -1.1062
N 2.3744 -0.5998 0.0087
C 0.9880 -1.0629 2.7684
C -1.3689 -1.2319 -1.7435
C -0.5002 -0.0045 -1.4523
N -0.1118 -0.3928 2.3669
N -2.0900 -0.4195 1.1645
C 0.6778 -0.0230 -2.4341
N 3.2607 1.3288 0.5279
N -0.7042 0.1211 3.4749
H -2.4523 -0.3755 2.1035
N 3.4823 0.0241 0.2132
H -0.6539 2.1587 -1.5503
F -2.4201 1.3881 -0.9892
H 1.2896 -0.9085 -2.2817
N 0.0273 -0.2198 4.4724
H 0.2906 -0.0438 -3.4521
H -1.5750 1.2889 -2.8043

**CC(C)(CF)[C@]1(C(=O)N[C@H]2CCCO2)[C@H](Cl)O[C@H]1S(C)(=O)=O, C13H21ClFNO5S**

Vibrational wavenumbers, cm⁻¹: 35, 60, 68, 69, 81, 94, 104, 109, 123, 139, 159, 166, 171, 185, 194, 209, 212, 222, 232, 244, 264, 274, 292, 325, 352, 356, 377, 412, 430, 454, 462, 495, 514, 528, 548, 619, 632, 658, 691, 715, 744, 763, 799, 852, 867, 884, 891, 930, 937, 939, 947, 967, 971, 982, 984, 988, 1005, 1010, 1027, 1047, 1051, 1064, 1072, 1099, 1102, 1144, 1166, 1171, 1211, 1221, 1222, 1227, 1243, 1266, 1270, 1283, 1306, 1312, 1321, 1331, 1345, 1356, 1356, 1364, 1371, 1394, 1406, 1412, 1416, 1440, 1461, 1467, 1493, 1494, 1502, 1512, 1516, 1520, 1522, 1534, 1585, 1733, 3043, 3050, 3051, 3054, 3068, 3071, 3074, 3104, 3111, 3116, 3120, 3121, 3128, 3132, 3137, 3146, 3156, 3166, 3166, 3175, 3536
Zero-point energy: 914 kJ/mol
Entropy at 298.15 K (vibrations below 60 cm^-1 counted as 60): 658.8 J/(mol K)
Rotational constants (GHz): 0.360, 0.213, 0.186

43
C13H21ClFNO5S
C 1.7104 -1.7389 -0.0527
O -3.2376 -1.7611 1.3313
H 1.6423 -3.5385 1.2025
H 3.7925 -1.6875 -0.5903
H -1.5276 1.2923 1.6683
H -0.0312 3.8166 -2.3405
H 3.5206 -1.5555 1.1439
H 1.9931 -2.1603 -2.1381
C 0.7048 -0.9580 0.8520
H 0.7313 -3.6752 -0.3044
H -2.5565 4.0994 -0.9199
H 1.6688 -0.4419 -1.8036
H -3.2133 0.8885 2.0865
N 0.1538 1.0285 -0.4948
F 0.0726 -1.6574 -1.8183
H -0.8500 -2.5230 0.3228
H 2.4857 -3.7182 -0.3312
H -2.2460 3.0855 -3.0683
H -2.0138 1.4885 -2.3555
H 0.5699 -0.2891 2.9426
O -2.4153 -0.2739 -0.4692
C -0.6874 -1.6606 0.9670
C 0.7921 0.5516 0.5991
O -0.4415 -2.0213 2.3266
O -1.1334 2.9460 0.0062
C -1.7840 2.5476 -2.2443
H 3.2186 -0.1662 0.1056
C -2.1943 0.5103 2.0249
C 3.1459 -1.2505 0.1725
C -0.0028 2.4561 -0.6946
H 0.8765 2.9350 -0.2764
H -0.5315 0.4261 -0.9322
S -2.2794 -0.8097 0.8607
C -0.2755 2.7714 -2.1557
C 1.6257 -3.2570 0.1547
C -2.2590 3.0511 -0.8852
H -1.8975 0.0972 2.9852
Cl 2.0432 -2.0256 3.2289
C 1.4217 -1.4636 -1.5248
H 0.3055 2.1488 -2.8317
O 1.4544 1.2433 1.3548
C 0.7278 -1.2071 2.3838
H -3.0797 2.4563 -0.4882

**CC(C)(CF)[C@]1(NO)COC[C@H]1COc1nnns1, C10H17FN4O3S**

Vibrational wavenumbers, cm⁻¹: 34, 42, 53, 62, 90, 142, 151, 170, 180, 187, 202, 217, 218, 237, 260, 281, 311, 334, 341, 353, 368, 386, 409, 449, 457, 526, 543, 552, 569, 582, 601, 664, 677, 690, 766, 788, 822, 897, 909, 932, 933, 954, 963, 965, 979, 988, 1002, 1032, 1041, 1051, 1095, 1102, 1127, 1134, 1154, 1169, 1200, 1229, 1252, 1254, 1274, 1285, 1292, 1309, 1322, 1330, 1348, 1351, 1360, 1386, 1400, 1412, 1416, 1425, 1443, 1489, 1490, 1494, 1501, 1508, 1513, 1519, 1529, 1533, 1543, 3014, 3042, 3045, 3048, 3064, 3090, 3097, 3112, 3117, 3124, 3127, 3134, 3143, 3150, 3182, 3524, 3835
Zero-point energy: 762 kJ/mol
Entropy at 298.15 K (vibrations below 60 cm^-1 counted as 60): 578.7 J/(mol K)
Rotational constants (GHz): 0.569, 0.228, 0.205

36
C10H17FN4O3S
C 0.0781 1.3520 0.9380
H 0.6637 -0.1608 -1.0402
C 1.3583 -0.7234 1.8003
N -0.6974 0.1202 -3.1740
H 0.9346 -2.8510 0.3209
H -0.7949 1.4577 -1.0627
H 1.6376 1.5233 -0.6021
C -1.0060 -1.4525 -0.9464
H -0.9861 2.9222 -0.0729
H -1.7741 -0.6904 -1.0681
F -2.2630 1.4225 0.3095
C 1.3580 -1.9320 -0.0984
N -1.0727 -0.6046 1.8301
C 1.4071 1.8930 0.3955
C -0.1898 1.9925 2.3031
H 1.3547 2.9806 0.3416
O 2.2177 -1.3014 0.8365
H 1.9094 0.0543 2.3203
H 1.0449 -1.4764 2.5265
C -0.5859 -1.1830 -3.2496
O -1.1818 -2.0423 1.8343
H -0.0843 3.0750 2.2207
H 0.5243 1.6416 3.0473
H -1.1877 1.7675 2.6672
C 0.1081 -0.2069 1.0498
H 1.9434 -2.1719 -0.9824
H -1.9086 -0.2941 1.3490
N -0.5057 0.6895 -4.3897
H -1.2237 -2.2442 2.7711
O -0.7240 -2.0302 -2.2537
C -0.9722 1.8326 -0.0554
C 0.2648 -0.8964 -0.3438
N -0.2568 -0.0996 -5.3569
H 2.2388 1.6358 1.0468
H -1.3941 -2.2873 -0.3752
S -0.2346 -1.7121 -4.8370

**CC(C)(CF)c1cc(N)cc(S(N)(=O)=O)c1, C10H15FN2O2S**

Vibrational wavenumbers, cm⁻¹: 22, 26, 89, 106, 118, 136, 148, 204, 224, 232, 237, 264, 289, 298, 306, 317, 328, 353, 378, 382, 420, 481, 496, 525, 544, 564, 570, 588, 631, 635, 657, 710, 804, 870, 882, 890, 905, 918, 930, 963, 975, 1012, 1014, 1050, 1072, 1091, 1112, 1138, 1166, 1192, 1207, 1247, 1268, 1305, 1309, 1350, 1357, 1403, 1407, 1408, 1432, 1478, 1493, 1498, 1508, 1509, 1518, 1526, 1589, 1635, 1652, 1670, 3036, 3039, 3046, 3106, 3111, 3115, 3122, 3140, 3199, 3200, 3235, 3540, 3569, 3657, 3673
Zero-point energy: 657 kJ/mol
Entropy at 298.15 K (vibrations below 60 cm^-1 counted as 60): 536.2 J/(mol K)
Rotational constants (GHz): 0.758, 0.299, 0.242

31
C10H15FN2O2S
H 0.4901 1.6035 -3.6487
H -0.3703 0.3237 -4.2739
C -0.7748 -0.9575 -2.0774
C 0.2135 0.4793 0.1320
C 0.7356 1.3020 1.3047
H 2.7797 0.6216 1.1229
O -2.5949 -2.7212 0.7614
N -0.8324 -4.0136 -0.3954
C -0.5501 -0.6709 0.3275
C 2.2362 1.5651 1.1562
H -1.0891 2.4649 1.4186
H -1.1778 -1.5177 -2.9094
H -0.8602 -4.4514 0.5136
H 0.9275 1.2089 3.4484
F 0.2464 3.4307 0.2733
H 2.5986 2.1418 2.0083
H 0.3080 3.1889 2.2596
H 0.9647 -0.3694 2.6654
N 0.2868 0.6210 -3.5723
H -0.9088 -4.6745 -1.1542
H 1.0493 1.7910 -1.3483
O -2.7162 -3.0827 -1.7090
C -0.0123 2.6300 1.3789
H -0.8010 -1.0288 1.3128
S -1.9692 -2.8295 -0.5181
C -0.0181 0.1970 -2.2805
C 0.4729 0.8934 -1.1759
C -1.0222 -1.3679 -0.7787
H 2.4637 2.1247 0.2526
H -0.5687 0.4854 2.8589
C 0.4931 0.6120 2.6468

**CC(C)(CN)[C@H]1CC[C@H](CCl)[C@H](CCO)C1, C13H26ClNO**

Vibrational wavenumbers, cm⁻¹: 22, 43, 52, 87, 101, 104, 143, 170, 193, 212, 215, 231, 246, 251, 262, 282, 294, 311, 338, 348, 375, 390, 425, 451, 466, 486, 510, 555, 557, 608, 744, 761, 772, 811, 843, 851, 862, 894, 902, 921, 932, 954, 968, 973, 994, 1020, 1027, 1056, 1075, 1093, 1103, 1110, 1120, 1125, 1135, 1142, 1180, 1193, 1204, 1232, 1240, 1248, 1271, 1281, 1290, 1305, 1310, 1340, 1351, 1354, 1356, 1382, 1384, 1386, 1392, 1396, 1401, 1403, 1413, 1421, 1422, 1428, 1481, 1487, 1492, 1494, 1496, 1499, 1502, 1507, 1515, 1521, 1527, 1663, 2995, 3009, 3011, 3022, 3022, 3023, 3025, 3030, 3034, 3037, 3039, 3065, 3075, 3084, 3088, 3089, 3092, 3094, 3101, 3102, 3111, 3114, 3144, 3513, 3601, 3842
Zero-point energy: 1005 kJ/mol
Entropy at 298.15 K (vibrations below 60 cm^-1 counted as 60): 569.0 J/(mol K)
Rotational constants (GHz): 0.691, 0.278, 0.225

42
C13H26ClNO
H -1.7415 -1.5973 -1.5909
C 0.1394 -0.2270 1.7872
H 1.6610 1.2290 2.0982
C -0.0823 -1.7399 1.6808
H 3.4265 -0.1860 2.9882
H -2.0076 -1.7494 0.6814
C -0.6050 0.9906 -1.8904
H 1.6993 1.7876 -0.4190
C 2.4103 -0.5675 2.9352
H -2.2632 -0.8141 2.8152
H 1.0702 1.3813 -3.2306
H -1.5824 0.3520 0.6128
H -1.2446 2.9397 -2.5639
O -2.2984 -1.7687 2.7308
H 2.3498 -1.1089 0.2735
H -2.6105 0.5908 -1.1664
H -0.4507 1.0508 -4.0484
H 2.1373 0.5147 -1.5463
C -2.0156 0.3839 -2.0569
H -0.3128 0.0994 2.7282
H -1.6181 -1.2829 -3.1814
C 0.1422 0.3225 -0.7113
H -2.5041 0.9185 -2.8751
C -0.7905 2.4928 -1.6779
C 1.6187 0.7130 -0.6091
C 0.1682 0.7723 -3.1931
H -1.6196 -3.2316 1.5418
H 0.4669 -0.2707 -3.3148
H 0.3384 -2.2257 2.5629
H 0.4347 -2.1492 0.8090
C 2.3207 -0.0424 0.5158
H -1.4443 2.7031 -0.8314
C -0.5142 0.5695 0.6507
Cl 1.7077 -0.3457 4.5657
C 1.6243 0.1601 1.8617
H 2.4468 -1.6387 2.7558
H 0.1610 2.9966 -1.5072
N -2.1247 -1.0396 -2.3413
H 3.3597 0.2872 0.5900
C -1.5450 -2.1468 1.5908
H -0.4272 1.6324 0.8934
H 0.1194 -0.7555 -0.9136